Vibrations (computed, gas phase, harmonic)

CC(=O)Nc1ccc2c(c1)NCCC2, C11H14N2O:

Frequencies (harmonic, cm-1): 37, 44, 62, 103, 128, 145, 242, 285, 296, 315, 349, 416, 443, 456, 482, 515, 524, 549, 607, 639, 652, 673, 725, 754, 786, 800, 885, 894, 897, 947, 960, 971, 983, 1025, 1036, 1057, 1104, 1124, 1157, 1204, 1207, 1215, 1239, 1274, 1276, 1294, 1312, 1362, 1368, 1381, 1391, 1406, 1440, 1478, 1486, 1493, 1498, 1515, 1526, 1550, 1572, 1646, 1670, 1754, 2968, 3020, 3049, 3055, 3073, 3092, 3103, 3132, 3158, 3164, 3182, 3233, 3608, 3644
Zero-point energy: 6.453 eV
Entropy at 298.15 K (vibrations below 60 cm^-1 counted as 60): 469.9 J/(mol K)
Rotational constants (GHz): 1.772, 0.364, 0.306

C#C[C@H]1CN[C@H](C(=O)O[C@H]2C[C@H](F)[C@H]3C[C@H](S)C[C@H]32)[C@@H]1S(C)(=O)=O, C16H22FNO4S2:

Frequencies (harmonic, cm-1): 15, 19, 24, 38, 68, 77, 83, 99, 110, 115, 131, 148, 182, 185, 193, 221, 227, 247, 252, 265, 275, 290, 312, 330, 360, 371, 402, 422, 436, 464, 483, 496, 507, 521, 555, 584, 595, 644, 655, 661, 726, 734, 752, 772, 783, 792, 807, 821, 835, 881, 890, 896, 907, 922, 947, 950, 962, 972, 975, 983, 997, 1005, 1020, 1034, 1045, 1052, 1067, 1088, 1107, 1110, 1112, 1137, 1152, 1162, 1167, 1202, 1210, 1220, 1222, 1253, 1278, 1284, 1293, 1305, 1307, 1311, 1312, 1318, 1324, 1334, 1336, 1343, 1350, 1356, 1359, 1369, 1371, 1379, 1383, 1394, 1412, 1459, 1461, 1482, 1485, 1487, 1500, 1509, 1803, 2174, 2690, 3039, 3050, 3059, 3061, 3064, 3064, 3070, 3072, 3089, 3097, 3103, 3106, 3111, 3122, 3128, 3138, 3141, 3166, 3176, 3459, 3506
Zero-point energy: 10.087 eV
Entropy at 298.15 K (vibrations below 60 cm^-1 counted as 60): 677.2 J/(mol K)
Rotational constants (GHz): 0.351, 0.133, 0.109